# Computed bonds broken and formed (isolated molecules, 298.15 K, bond dissociation enthalpies in kJ/mol, ±2 kJ/mol)

COc1ccc(CN)nn1 + C → COc1ccc(C)nn1 + CN
Broken: C-C in COc1ccc(CN)nn1 395, C-H in C 438
Formed: C-C in COc1ccc(C)nn1 427, C-H in CN 388
ΔH = 833 - 815 = 18 kJ/mol